Calculated positions (bohr), displacements from the relaxed shape (bohr), forces (hartree/bohr, ±0.00018) and work on the way back, half of force times distance (hartree), a distorted molecule. Atoms in the order of the SMILES, hydrogens last

# C=CC[C@@H](O)COS(=O)(=O)O

21
positions, displacements, forces, work
C -5.146 -2.233 0.731 0.000 0.000 0.000 0.0000 -0.0005 -0.0001 0.0000
C -4.167 -0.066 1.550 0.000 0.000 0.000 0.0003 0.0015 -0.0008 0.0000
C -1.450 0.273 2.263 0.000 0.000 0.000 0.0069 0.0004 0.0023 0.0000
C -0.076 2.038 0.458 0.000 0.000 0.000 0.0128 0.0086 -0.0050 0.0000
O 2.427 2.619 1.466 0.079 0.078 -0.093 -0.0680 -0.0620 0.0708 0.0084
C 0.165 0.975 -2.194 0.000 0.000 0.000 -0.0011 -0.0004 -0.0009 0.0000
O 1.351 -1.475 -2.250 0.000 0.000 0.000 0.0003 0.0000 0.0003 0.0000
S 4.325 -1.642 -1.999 0.000 0.000 0.000 0.0001 0.0018 -0.0009 0.0000
O 5.358 0.703 -2.824 0.000 0.000 0.000 -0.0001 -0.0015 -0.0001 0.0000
O 5.041 -3.961 -3.081 0.000 0.000 0.000 -0.0001 -0.0001 0.0002 0.0000
O 4.703 -1.900 0.910 0.000 0.000 0.000 -0.0009 0.0002 0.0008 0.0000
H -3.992 -3.911 0.545 0.000 0.000 0.000 0.0001 -0.0001 -0.0001 0.0000
H -7.121 -2.387 0.237 0.000 0.000 0.000 0.0001 0.0001 0.0002 0.0000
H -5.373 1.585 1.710 0.000 0.000 0.000 -0.0001 0.0001 0.0001 0.0000
H -1.302 1.093 4.149 0.000 0.000 0.000 -0.0001 -0.0002 0.0005 0.0000
H -0.492 -1.552 2.289 0.000 0.000 0.000 -0.0003 0.0002 0.0003 0.0000
H -1.127 3.814 0.294 0.000 0.000 0.000 0.0001 -0.0006 0.0002 0.0000
H 3.338 3.513 0.382 0.000 0.000 0.000 0.0492 0.0522 -0.0674 0.0000
H 1.217 2.253 -3.417 0.000 0.000 0.000 -0.0002 -0.0002 0.0004 0.0000
H -1.705 0.653 -2.977 0.000 0.000 0.000 0.0000 -0.0002 -0.0001 0.0000
H 4.103 -0.308 1.666 0.000 0.000 0.000 0.0011 0.0006 -0.0007 0.0000

Sum of the work: 0.0084 hartree. Energy above the relaxed shape: 0.0078 hartree